## Vibrations, calculated (isolated molecules, harmonic)

### c1ccc(CCCCC2CC2)cc1, C13H18

Vibrational wavenumbers, cm⁻¹: 17, 38, 55, 87, 124, 136, 204, 238, 319, 363, 371, 407, 412, 471, 494, 580, 629, 710, 735, 756, 779, 783, 815, 839, 849, 859, 904, 923, 939, 944, 986, 992, 1004, 1019, 1033, 1049, 1053, 1070, 1076, 1096, 1114, 1137, 1139, 1171, 1186, 1199, 1202, 1226, 1233, 1241, 1285, 1314, 1329, 1335, 1356, 1372, 1388, 1397, 1430, 1473, 1484, 1488, 1491, 1501, 1502, 1519, 1533, 1632, 1654, 3015, 3023, 3029, 3042, 3053, 3064, 3078, 3089, 3137, 3143, 3151, 3166, 3167, 3184, 3193, 3206, 3224, 3237
Zero-point energy: 7.544 eV
Entropy at 298.15 K (vibrations below 60 cm^-1 counted as 60): 467.0 J/(mol K)
Rotational constants (GHz): 1.226, 0.475, 0.383

### OCCc1nnsc1CO, C5H8N2O2S

Vibrational wavenumbers, cm⁻¹: 56, 91, 128, 159, 181, 239, 250, 278, 375, 405, 491, 524, 581, 596, 645, 705, 744, 813, 881, 912, 969, 1046, 1070, 1090, 1101, 1156, 1223, 1261, 1263, 1285, 1308, 1350, 1381, 1397, 1449, 1472, 1484, 1518, 1528, 1566, 3018, 3034, 3061, 3086, 3112, 3117, 3714, 3861
Zero-point energy: 3.780 eV
Entropy at 298.15 K (vibrations below 60 cm^-1 counted as 60): 412.3 J/(mol K)
Rotational constants (GHz): 1.605, 1.022, 0.714

### O=C(O)N(CO)C(F)F, C3H5F2NO3

Vibrational wavenumbers, cm⁻¹: 45, 76, 114, 132, 231, 284, 377, 430, 507, 512, 539, 591, 637, 707, 789, 853, 1015, 1087, 1095, 1112, 1156, 1205, 1275, 1374, 1382, 1418, 1436, 1466, 1496, 1518, 1799, 3083, 3167, 3195, 3803, 3808
Zero-point energy: 2.710 eV
Entropy at 298.15 K (vibrations below 60 cm^-1 counted as 60): 391.4 J/(mol K)
Rotational constants (GHz): 2.051, 1.442, 1.029

### CC(=O)Nc1cnc(N(C(C)=O)S(=O)(=O)c2cn[nH]n2)cn1, C10H11N7O4S

Vibrational wavenumbers, cm⁻¹: 9, 21, 30, 33, 43, 51, 65, 92, 93, 105, 167, 171, 184, 195, 217, 271, 293, 321, 347, 360, 379, 400, 413, 434, 452, 473, 541, 566, 576, 584, 593, 600, 615, 641, 650, 661, 703, 724, 742, 795, 869, 887, 922, 929, 959, 985, 988, 1014, 1020, 1028, 1046, 1059, 1069, 1080, 1135, 1193, 1198, 1219, 1238, 1252, 1261, 1281, 1303, 1316, 1337, 1392, 1404, 1408, 1415, 1435, 1452, 1476, 1477, 1493, 1494, 1498, 1533, 1552, 1593, 1633, 1769, 1778, 3058, 3072, 3135, 3155, 3166, 3178, 3202, 3253, 3297, 3621, 3666
Zero-point energy: 6.435 eV
Entropy at 298.15 K (vibrations below 60 cm^-1 counted as 60): 629.4 J/(mol K)
Rotational constants (GHz): 0.465, 0.161, 0.139

### CC(=O)NCNS(=O)(=O)c1cccc(Br)c1, C9H11BrN2O3S

Vibrational wavenumbers, cm⁻¹: 27, 31, 49, 68, 82, 104, 118, 163, 192, 194, 247, 268, 293, 300, 326, 373, 415, 430, 438, 469, 496, 528, 578, 594, 625, 642, 667, 695, 711, 784, 806, 842, 889, 902, 942, 1005, 1007, 1012, 1061, 1073, 1092, 1094, 1111, 1132, 1142, 1183, 1205, 1275, 1296, 1316, 1331, 1402, 1406, 1415, 1438, 1461, 1474, 1485, 1493, 1499, 1542, 1617, 1624, 1737, 3054, 3103, 3137, 3150, 3167, 3195, 3205, 3213, 3218, 3552, 3652
Zero-point energy: 5.509 eV
Entropy at 298.15 K (vibrations below 60 cm^-1 counted as 60): 541.2 J/(mol K)
Rotational constants (GHz): 0.555, 0.268, 0.232

### CO[C@H]1C[C@H]2[C@H](C[C@@H]3NCNC[C@@H]23)[C@H](C(N)=O)CN1, C13H24N4O2

Vibrational wavenumbers, cm⁻¹: 34, 44, 80, 98, 113, 142, 148, 182, 192, 228, 244, 286, 298, 305, 325, 348, 355, 379, 400, 440, 444, 463, 492, 520, 522, 557, 596, 645, 657, 667, 708, 749, 760, 776, 790, 801, 827, 850, 862, 888, 905, 938, 947, 965, 993, 1004, 1009, 1039, 1047, 1066, 1086, 1098, 1109, 1130, 1136, 1153, 1161, 1171, 1176, 1183, 1190, 1197, 1208, 1218, 1236, 1262, 1278, 1284, 1295, 1303, 1318, 1326, 1335, 1342, 1355, 1363, 1370, 1373, 1377, 1384, 1384, 1402, 1409, 1414, 1420, 1444, 1477, 1478, 1481, 1491, 1496, 1499, 1500, 1502, 1503, 1512, 1521, 1611, 1740, 2971, 2992, 2993, 2996, 2996, 3024, 3027, 3037, 3046, 3048, 3050, 3052, 3076, 3078, 3080, 3108, 3116, 3138, 3141, 3476, 3478, 3501, 3544, 3687
Zero-point energy: 10.507 eV
Entropy at 298.15 K (vibrations below 60 cm^-1 counted as 60): 543.6 J/(mol K)
Rotational constants (GHz): 0.573, 0.299, 0.233